# Conformers, computed (isolated molecules, atoms numbered as in the SMILES, hydrogens last, machine-learned potential, ±0.004 eV)

## CC(C)CCCCCC(=O)O

conformer  shape                                                                                       relative energy (eV)
1          C1-C2-C4-C5 -62°; C2-C4-C5-C6 -176°; C4-C5-C6-C7 -179°; C5-C6-C7-C8 -180°; C6-C7-C8-C9 71°  0.000
2          C1-C2-C4-C5 -180°; C2-C4-C5-C6 59°; C4-C5-C6-C7 176°; C5-C6-C7-C8 -180°; C6-C7-C8-C9 71°    0.013
3          C1-C2-C4-C5 -175°; C2-C4-C5-C6 171°; C4-C5-C6-C7 63°; C5-C6-C7-C8 176°; C6-C7-C8-C9 -71°    0.023
4          C1-C2-C4-C5 -63°; C2-C4-C5-C6 -176°; C4-C5-C6-C7 -67°; C5-C6-C7-C8 -62°; C6-C7-C8-C9 84°    0.027
5          C1-C2-C4-C5 179°; C2-C4-C5-C6 -57°; C4-C5-C6-C7 -59°; C5-C6-C7-C8 -175°; C6-C7-C8-C9 180°   0.029

## C#CC[C@@H](C=O)/C=C/c1cccs1

conformer  shape                                                                    relative energy (eV)
1          C2-C3-C4-C5 169°; C3-C4-C5-O6 -3°; C3-C4-C7-C8 -3°; C7-C8-C9-C10 -178°   0.000
2          C2-C3-C4-C5 173°; C3-C4-C5-O6 6°; C3-C4-C7-C8 126°; C7-C8-C9-C10 -3°     0.013
3          C2-C3-C4-C5 61°; C3-C4-C5-O6 -143°; C3-C4-C7-C8 -7°; C7-C8-C9-C10 -177°  0.026
4          C2-C3-C4-C5 175°; C3-C4-C5-O6 4°; C3-C4-C7-C8 -97°; C7-C8-C9-C10 -1°     0.042
5          C2-C3-C4-C5 -72°; C3-C4-C5-O6 -10°; C3-C4-C7-C8 128°; C7-C8-C9-C10 -1°   0.045

## C#CC[C@@H](C=O)/C=C\c1cccs1

conformer  shape                                                                    relative energy (eV)
1          C2-C3-C4-C5 174°; C3-C4-C5-O6 6°; C3-C4-C7-C8 123°; C7-C8-C9-C10 -44°    0.000
2          C2-C3-C4-C5 -62°; C3-C4-C5-O6 -124°; C3-C4-C7-C8 141°; C7-C8-C9-C10 30°  0.000
3          C2-C3-C4-C5 61°; C3-C4-C5-O6 -134°; C3-C4-C7-C8 143°; C7-C8-C9-C10 30°   0.008
4          C2-C3-C4-C5 177°; C3-C4-C5-O6 3°; C3-C4-C7-C8 136°; C7-C8-C9-C10 36°     0.013
5          C2-C3-C4-C5 -70°; C3-C4-C5-O6 -14°; C3-C4-C7-C8 139°; C7-C8-C9-C10 33°   0.036

## CC(=O)NCC(=O)/C=C(/O)C(C)C

conformer  shape                                                                                       relative energy (eV)
1          C1-C2-N4-C5 178°; C2-N4-C5-C6 -178°; N4-C5-C6-O7 1°; C5-C6-C8-C9 -173°; C8-C9-O10-H21 2°    0.000
2          C1-C2-N4-C5 -176°; C2-N4-C5-C6 172°; N4-C5-C6-O7 0°; C5-C6-C8-C9 175°; C8-C9-O10-H21 -1°    0.004
3          C1-C2-N4-C5 -180°; C2-N4-C5-C6 -179°; N4-C5-C6-O7 0°; C5-C6-C8-C9 174°; C8-C9-O10-H21 175°  0.030
4          C1-C2-N4-C5 178°; C2-N4-C5-C6 -176°; N4-C5-C6-O7 -4°; C5-C6-C8-C9 0°; C8-C9-O10-H21 2°      0.105
5          C1-C2-N4-C5 -1°; C2-N4-C5-C6 179°; N4-C5-C6-O7 0°; C5-C6-C8-C9 -173°; C8-C9-O10-H21 -176°   0.191

## CC(=O)NCC(=O)/C=C(\O)C(C)C

conformer  shape                                                                                                                       relative energy (eV)
1          C1-C2-N4-C5 -180°; C2-N4-C5-C6 -178°; N4-C5-C6-O7 0°; C5-C6-C8-C9 180°; C8-C9-O10-H21 0°; hydrogen bond O10-H···O7 1.67 Å   0.000
2          C1-C2-N4-C5 179°; C2-N4-C5-C6 -179°; N4-C5-C6-O7 1°; C5-C6-C8-C9 -180°; C8-C9-O10-H21 0°; hydrogen bond O10-H···O7 1.67 Å   0.011
3          C1-C2-N4-C5 -178°; C2-N4-C5-C6 175°; N4-C5-C6-O7 1°; C5-C6-C8-C9 180°; C8-C9-O10-H21 0°; hydrogen bond O10-H···O7 1.67 Å    0.011
4          C1-C2-N4-C5 -179°; C2-N4-C5-C6 178°; N4-C5-C6-O7 -1°; C5-C6-C8-C9 -180°; C8-C9-O10-H21 0°; hydrogen bond O10-H···O7 1.67 Å  0.012

## NC(=O)Cn1nnc2c1[C@@H](N(N)CO)C2

conformer  shape                                                                                                                             relative energy (eV)
1          H16-N1-C2-O3 170°; N1-C2-C4-N5 96°; C2-C4-N5-N6 -109°; C9-C10-N11-N12 43°; C10-N11-N12-H21 75°; hydrogen bond O14-H···O3 1.89 Å   0.000
2          H16-N1-C2-O3 -167°; N1-C2-C4-N5 -65°; C2-C4-N5-N6 89°; C9-C10-N11-N12 -70°; C10-N11-N12-H21 -33°                                  0.123
3          H16-N1-C2-O3 -168°; N1-C2-C4-N5 -71°; C2-C4-N5-N6 95°; C9-C10-N11-N12 -82°; C10-N11-N12-H21 -160°                                 0.174
4          H16-N1-C2-O3 -168°; N1-C2-C4-N5 30°; C2-C4-N5-N6 -79°; C9-C10-N11-N12 172°; C10-N11-N12-H21 -80°; hydrogen bond N1-H···N6 2.24 Å  0.206
5          H16-N1-C2-O3 -3°; N1-C2-C4-N5 -159°; C2-C4-N5-N6 97°; C9-C10-N11-N12 50°; C10-N11-N12-H21 40°; hydrogen bond N12-H···O3 2.10 Å    0.212